# Calculated proton affinities (isolated molecules, 298.15 K, machine-learned potential, ±0.5 kcal/mol)

## 2-difluoromethylpyridine, FC(F)c1ccccn1

ion formed,atom,proton affinity (kcal/mol)
FC(F)c1cccc[nH+]1,N,215.5

## N#CCN=CCC=O

ion formed,atom,proton affinity (kcal/mol)
N#CC[NH+]=CCC=O,N,213.5
[NH+]#CCN=CCC=O,N,188.3

## COC(=O)c1ccnn1C(=O)C1(Br)CCN1C(C)C(=O)O

ion formed,atom,proton affinity (kcal/mol)
COC(=O)c1ccnn1C(=O)C1(Br)CC[NH+]1C(C)C(=O)O,N,225.3
COC(=O)c1cc[nH+]n1C(=O)C1(Br)CCN1C(C)C(=O)O,N,223.9
COC(=[OH+])c1ccnn1C(=O)C1(Br)CCN1C(C)C(=O)O,O,217.3
COC(=O)c1ccnn1C(=O)C1(Br)CCN1C(C)C(O)=[OH+],O,216.7
COC(=O)c1ccnn1C(=[OH+])C1(Br)CCN1C(C)C(=O)O,O,213.6

## O=C1OC([N+](=O)[O-])CC1S

ion formed,atom,proton affinity (kcal/mol)
O=[N+]([O-])C1CC(S)C(=[OH+])O1,O,186.2
O=C1OC([N+](=O)[O-])CC1[SH2+],S,179.6

## C#CN1CCC(NCc2cc(S)cnc2C)C1

ion formed,atom,proton affinity (kcal/mol)
C#CN1CCC(NCc2cc(S)c[nH+]c2C)C1,N,234.0
C#CN1CCC([NH2+]Cc2cc(S)cnc2C)C1,N,225.9
C#C[NH+]1CCC(NCc2cc(S)cnc2C)C1,N,218.3

## C=CCCC(=S)OC

ion formed,atom,proton affinity (kcal/mol)
C=CCCC(=[SH+])OC,S,207.1
C=CCCC(=S)[OH+]C,O,186.2

## C=C(C)CO[SiH3]

ion formed,atom,proton affinity (kcal/mol)
C=C(C)C[OH+][SiH3],O,192.8

## COCC(=O)NCC(=O)OC

ion formed,atom,proton affinity (kcal/mol)
COCC(=[OH+])NCC(=O)OC,O,219.2

## CS(=O)(=O)c1nc(C=O)co1

ion formed,atom,proton affinity (kcal/mol)
CS(=O)(=O)c1[nH+]c(C=O)co1,N,200.9
CS(=O)(=O)c1nc(C=[OH+])co1,O,190.6
CS(=O)(=[OH+])c1nc(C=O)co1,O,183.3

## c1cncc(SC2CCNCC2)c1

ion formed,atom,proton affinity (kcal/mol)
c1c[nH+]cc(SC2CCNCC2)c1,N,226.9
c1cncc(SC2CC[NH2+]CC2)c1,N,225.7

## OCC1CCCC1O

ion formed,atom,proton affinity (kcal/mol)
OC1CCCC1C[OH2+],O,208.5
OCC1CCCC1[OH2+],O,208.2

## CC(=O)NCC(C)CC(F)(F)F

ion formed,atom,proton affinity (kcal/mol)
CC(=[OH+])NCC(C)CC(F)(F)F,O,215.2